Electron affinities of radicals, computed (isolated molecules, 298.15 K, ±2 kJ/mol)

radical	anion	electron affinity (kJ/mol)
O=C([CH]O)ON=Cc1ccc(C(F)(F)F)cc1	O=C([CH-]O)ON=Cc1ccc(C(F)(F)F)cc1	163.0
[O]CC(=O)ON=Cc1ccc(C(F)(F)F)cc1	O=C(C[O-])ON=Cc1ccc(C(F)(F)F)cc1	267.7
[O]C(=O)c1c[nH]c([N+](=O)[O-])n1	O=C([O-])c1c[nH]c([N+](=O)[O-])n1	380.5
O=C(O)C1=C[N]C([N+](=O)[O-])=N1	O=C(O)c1c[n-]c([N+](=O)[O-])n1	442.5